Starfish cut from silicon carbide, C20H44Si19, heated, 1.5 ps at each temperature, calculated

| temperature (K) | bonds left from before heating | pieces | outcome |
| --- | --- | --- | --- |
| 300 | 100% | 1 | holds its shape |
| 700 | 100% | 1 | holds its shape |
| 1100 | 100% | 1 | holds its shape |
| 1600 | 100% | 1 | holds its shape |
| 2200 | 100% | 1 | holds its shape |